## Bond dissociation enthalpies (computed, gas phase, 298.15 K, machine-learned potential, ±1.7 kJ/mol)

### CC#CCN(C)C

{"bond": "C-C", "radicals_formed": "[CH3] (methyl radical) + [C]#CCN(C)C", "bond_dissociation_enthalpy_kj_per_mol": 521.2}
{"bond": "C-C", "radicals_formed": "[C]#CC + [CH2]N(C)C", "bond_dissociation_enthalpy_kj_per_mol": 483.1}
{"bond": "C-N", "radicals_formed": "[CH2]C#CC + C[N]C", "bond_dissociation_enthalpy_kj_per_mol": 282.5}
{"bond": "C-N", "radicals_formed": "CC#CC[N]C + [CH3] (methyl radical)", "bond_dissociation_enthalpy_kj_per_mol": 336.5}
{"bond": "C-H", "radicals_formed": "[CH2]C#CCN(C)C + [H] (hydrogen atom)", "bond_dissociation_enthalpy_kj_per_mol": 380.3}
{"bond": "C-H", "radicals_formed": "CC#C[CH]N(C)C + [H] (hydrogen atom)", "bond_dissociation_enthalpy_kj_per_mol": 342.4}
{"bond": "C-H", "radicals_formed": "[CH2]N(C)CC#CC + [H] (hydrogen atom)", "bond_dissociation_enthalpy_kj_per_mol": 390.6}

### CC#CCl

{"bond": "C-C", "radicals_formed": "[CH3] (methyl radical) + [C]#CCl", "bond_dissociation_enthalpy_kj_per_mol": 525.0}
{"bond": "C-Cl", "radicals_formed": "[C]#CC + [Cl] (chlorine atom)", "bond_dissociation_enthalpy_kj_per_mol": 458.8}
{"bond": "C-H", "radicals_formed": "[CH2]C#CCl + [H] (hydrogen atom)", "bond_dissociation_enthalpy_kj_per_mol": 381.3}

### CC#CF

{"bond": "C-C", "radicals_formed": "[CH3] (methyl radical) + [C]#CF", "bond_dissociation_enthalpy_kj_per_mol": 522.2}
{"bond": "C-F", "radicals_formed": "[C]#CC + [F] (fluorine atom)", "bond_dissociation_enthalpy_kj_per_mol": 538.1}
{"bond": "C-H", "radicals_formed": "[CH2]C#CF + [H] (hydrogen atom)", "bond_dissociation_enthalpy_kj_per_mol": 387.5}

### CC#CN(C)C

{"bond": "C-C", "radicals_formed": "[CH3] (methyl radical) + [C]#CN(C)C", "bond_dissociation_enthalpy_kj_per_mol": 433.8}
{"bond": "C-N", "radicals_formed": "[C]#CC + C[N]C", "bond_dissociation_enthalpy_kj_per_mol": 465.7}
{"bond": "C-N", "radicals_formed": "CC#C[N]C + [CH3] (methyl radical)", "bond_dissociation_enthalpy_kj_per_mol": 278.3}
{"bond": "C-H", "radicals_formed": "[CH2]C#CN(C)C + [H] (hydrogen atom)", "bond_dissociation_enthalpy_kj_per_mol": 368.4}
{"bond": "C-H", "radicals_formed": "[CH2]N(C)C#CC + [H] (hydrogen atom)", "bond_dissociation_enthalpy_kj_per_mol": 389.9}

### CC#COC

{"bond": "C-C", "radicals_formed": "[CH3] (methyl radical) + [C]#COC", "bond_dissociation_enthalpy_kj_per_mol": 486.8}
{"bond": "C-O", "radicals_formed": "[C]#CC + C[O] (methoxy radical)", "bond_dissociation_enthalpy_kj_per_mol": 465.9}
{"bond": "C-O", "radicals_formed": "CC#C[O] + [CH3] (methyl radical)", "bond_dissociation_enthalpy_kj_per_mol": 206.8}
{"bond": "C-H", "radicals_formed": "[CH2]C#COC + [H] (hydrogen atom)", "bond_dissociation_enthalpy_kj_per_mol": 377.6}
{"bond": "C-H", "radicals_formed": "[CH2]OC#CC + [H] (hydrogen atom)", "bond_dissociation_enthalpy_kj_per_mol": 415.6}

### CC#CSC

{"bond": "C-C", "radicals_formed": "[CH3] (methyl radical) + [C]#CSC", "bond_dissociation_enthalpy_kj_per_mol": 473.2}
{"bond": "C-S", "radicals_formed": "[C]#CC + C[S]", "bond_dissociation_enthalpy_kj_per_mol": 445.9}
{"bond": "C-S", "radicals_formed": "CC#C[S] + [CH3] (methyl radical)", "bond_dissociation_enthalpy_kj_per_mol": 258.7}
{"bond": "C-H", "radicals_formed": "[CH2]C#CSC + [H] (hydrogen atom)", "bond_dissociation_enthalpy_kj_per_mol": 370.0}
{"bond": "C-H", "radicals_formed": "[CH2]SC#CC + [H] (hydrogen atom)", "bond_dissociation_enthalpy_kj_per_mol": 399.0}

### CC#C[N+](=O)[O-]

{"bond": "C-C", "radicals_formed": "[CH3] (methyl radical) + [C]#C[N+](=O)[O-]", "bond_dissociation_enthalpy_kj_per_mol": 546.4}
{"bond": "C-H", "radicals_formed": "[CH2]C#C[N+](=O)[O-] + [H] (hydrogen atom)", "bond_dissociation_enthalpy_kj_per_mol": 384.5}
{"bond": "C-N", "radicals_formed": "[C]#CC + O=[N+][O-]", "bond_dissociation_enthalpy_kj_per_mol": 323.3}

### CC#C[SiH3]

{"bond": "C-C", "radicals_formed": "[CH3] (methyl radical) + [C]#C[SiH3]", "bond_dissociation_enthalpy_kj_per_mol": 524.4}
{"bond": "C-Si", "radicals_formed": "[C]#CC + [SiH3]", "bond_dissociation_enthalpy_kj_per_mol": 534.4}
{"bond": "C-H", "radicals_formed": "[CH2]C#C[SiH3] + [H] (hydrogen atom)", "bond_dissociation_enthalpy_kj_per_mol": 379.4}
{"bond": "Si-H", "radicals_formed": "CC#C[SiH2] + [H] (hydrogen atom)", "bond_dissociation_enthalpy_kj_per_mol": 379.9}